Reaction enthalpies from bond strengths, computed (gas phase, 298.15 K, bond dissociation enthalpies in kJ/mol, ±3 kJ/mol)

CC(=O)Oc1cnc(C(F)(F)F)cn1 + Br (hydrogen bromide) -> CC(=O)Br + Oc1cnc(C(F)(F)F)cn1: ΔH 3 kJ/mol
  broken: C-O in CC(=O)Oc1cnc(C(F)(F)F)cn1 343, Br-H in Br (hydrogen bromide) 365
  formed: C-Br in CC(=O)Br 290, O-H in Oc1cnc(C(F)(F)F)cn1 415